Enthalpies of isomers, calculated (isolated molecules, 298.15 K)

C12H21NS2 (±0.011 eV):

isomer: enthalpy above the lowest of these (eV)
C1CC[C@@H]2NCC[C@@H]3SCC[C@]23CSC1: 0.000
C1CC[C@@H]2NCC[C@H]3SCC[C@@]23CSC1: 0.092
C1CC[C@@H]2NCC[C@@H]3SCC[C@@]23CSC1: 0.174
C1CC[C@@H]2NCC[C@H]3SCC[C@]23CSC1: 0.423

C14H23N5SSi (±0.013 eV):

C[Si](C)(C)[C@@H]1C[C@@H]2SCNC[C@]2(/N=N/c2cnccn2)C1: 0.000
C[Si](C)(C)[C@@H]1C[C@@H]2SCNC[C@@]2(/N=N/c2cnccn2)C1: 0.016

C10H20BrOP (±0.01 eV):

C[C@@H]1CCC[C@@]1(Br)[P@@](C)CCCO: 0.000
C[C@@H]1CCC[C@@]1(Br)[P@](C)CCCO: 0.030
C[C@@H]1CCC[C@]1(Br)[P@](C)CCCO: 0.041
C[C@@H]1CCC[C@]1(Br)[P@@](C)CCCO: 0.053

C10H18OSi (±0.02 eV):

C=C(C)/C=C/C(=O)C[Si](C)(C)C: 0.000
CC(=O)C/C=C/C=C/[Si](C)(C)C: 0.245
C=CC/C=C/C(=O)C[Si](C)(C)C: 0.322
C[Si](C)(C)/C=C/C(=O)CC1CC1: 0.766
C[Si](C)(C)[C@@H](C=O)/C=C/C1CC1: 0.854
C[Si](C)(C)/C=C/C=C/C=C/CO: 0.880
C[Si](C)(C)/C=C/[C@@H](C=O)C1CC1: 1.056
CO/C=C/C=C/C=C/[Si](C)(C)C: 1.128